## Calculated isomers (isolated molecules, 298.15 K, ±0.2 kcal/mol)

### C10H16F3NO2

isomer: ΔH relative to the lowest isomer listed (kcal/mol)
FC(F)(F)O[C@@H]1CCO[C@H]2NCCCC[C@H]21: 3.6
FC(F)(F)O[C@@H]1CCO[C@@H]2NCCCC[C@@H]12: 2.5
FC(F)(F)O[C@@H]1CCO[C@@H]2NCCCC[C@H]12: 2.0
FC(F)(F)O[C@@H]1CCO[C@H]2NCCCC[C@@H]21: 0.0

### C5H10BrNO

CN(C)[C@@H](O)/C=C/Br: 0.2
CN(C)[C@@H](O)/C=C\Br: 0.0